Isomers, calculated (isolated molecules, 298.15 K):

C9H18 (±1.7 kJ/mol)

| isomer | enthalpy above the lowest of these (kJ/mol) |
| --- | --- |
| CC(C)(C)C1CCCC1 (tert-butylcyclopentane) | 0 |
| CC(C)/C=C/C(C)(C)C | 42 |
| C=CCCCCC(C)C | 67 |
| CC(C)CCC1CCC1 | 83 |
| CCCC[C@@H](C)C1CC1 | 91 |
| CCC[C@@H](C)CC1CC1 | 94 |

C8H14O (±0.8 kJ/mol)

| isomer | enthalpy above the lowest of these (kJ/mol) |
| --- | --- |
| CC(C)C/C=C/CC=O | 0 |
| CC(C)C/C=C\CC=O | 3 |

C8H14N4OS (±3 kJ/mol)

| isomer | enthalpy above the lowest of these (kJ/mol) |
| --- | --- |
| Cc1nc(C)c(CNO)c(SCN)n1 | 0 |
| NN[C@@H]1CCC[C@H]1Oc1c[nH]c(S)n1 | 10 |
| ON[C@@H]1NC[C@H](CCc2cnc[nH]2)S1 | 34 |
| NN[C@@H]1CSc2c[nH]cc2N(CO)C1 | 42 |
| C1COCC[C@@H](SCc2nnn[nH]2)C1 | 45 |
| CSc1nncc(CN(C)CCO)n1 | 54 |
| CCO[C@@H]1CC[C@H]1CSc1nnn[nH]1 | 101 |
| C[C@@H](SC1CCNCC1)c1nnon1 | 131 |

C11H11NO2 (±3 kJ/mol)

| isomer | enthalpy above the lowest of these (kJ/mol) |
| --- | --- |
| COC(=O)c1cccc(CCC#N)c1 | 0 |
| CCc1cccc(C(=O)OCC#N)c1 | 18 |
| COc1ccc2ccc(CO)nc2c1 | 32 |
| COC(=O)CC#Cc1ccc(N)cc1 | 138 |
| CC#CN[C@@H](C(=O)O)c1ccccc1 | 152 |

C9H10FNOS (±1 kJ/mol)

| isomer | enthalpy above the lowest of these (kJ/mol) |
| --- | --- |
| C[S@@](=O)[C@@H]1N[C@H]1c1ccc(F)cc1 | 0 |
| C[S@@](=O)[C@H]1N[C@@H]1c1ccc(F)cc1 | 4 |
| C[S@@](=O)[C@H]1N[C@H]1c1ccc(F)cc1 | 18 |
| C[S@@](=O)[C@@H]1N[C@@H]1c1ccc(F)cc1 | 19 |

C10H22N2OSi (±3 kJ/mol)

| isomer | enthalpy above the lowest of these (kJ/mol) |
| --- | --- |
| C[Si](C)(C)[C@@H](N)C(=O)NCC1CCC1 | 0 |
| CN[C@@H]1C[C@@H]2[C@H](N1)OC[C@H]2[Si](C)(C)C | 17 |

C11H24N5O4PSi (±1.3 kJ/mol)

| isomer | enthalpy above the lowest of these (kJ/mol) |
| --- | --- |
| CCOC[Si](C)(C)[C@@]1(NN)CN([P@](C)CC#N)O[C@@H]1[N+](=O)[O-] | 0 |
| CCOC[Si](C)(C)[C@@]1(NN)CN([P@@](C)CC#N)O[C@H]1[N+](=O)[O-] | 0 |
| CCOC[Si](C)(C)[C@@]1(NN)CN([P@@](C)CC#N)O[C@@H]1[N+](=O)[O-] | 8 |
| CCOC[Si](C)(C)[C@@]1(NN)CN([P@](C)CC#N)O[C@H]1[N+](=O)[O-] | 10 |

C8H10OSSi (±0.9 kJ/mol)

| isomer | enthalpy above the lowest of these (kJ/mol) |
| --- | --- |
| O=C[C@@H]([SiH3])/C=C/c1cccs1 | 0 |
| O=C[C@@H]([SiH3])/C=C\c1cccs1 | 4 |